## Geometry (calculated, gas phase, Å, at the energy minimum)

29
C14H13NO
C -1.5642 -2.0311 0.6937
C -0.8861 -1.1163 -0.0921
H 0.0275 -0.6672 0.2763
C 1.8035 2.2635 1.8345
H 0.7224 2.9897 -0.6209
C -3.2316 -2.2683 -1.0178
H -2.9375 -1.0874 -2.7755
H -1.1316 0.4546 -3.1580
H -2.8891 -3.9894 1.7324
H -1.1819 -2.2880 1.6735
C 2.8927 1.9209 2.7017
C -0.6558 0.2007 -2.2165
C -1.3622 -0.7601 -1.3580
H -4.1509 -2.7088 -1.3816
C -2.7463 -2.6251 0.2391
C 0.4988 0.7555 -1.9238
H 2.8676 1.7902 3.7686
O 3.6493 2.0360 0.6052
C 1.7184 2.5740 -0.7577
H 2.3221 3.3122 -1.2894
H 2.5693 0.8306 -1.8474
H -4.0456 -4.1494 0.5531
N -3.4577 -3.5066 1.0571
C -2.5456 -1.3495 -1.8010
C 1.6322 1.3043 -1.5755
C 3.9789 1.7947 1.9045
C 2.3164 2.3230 0.5798
H 0.7775 2.4405 2.1054
H 5.0095 1.5567 2.0902

Structure: Nc1ccc(C=C=CCc2ccco2)cc1

12
C3H4BrNO3
H -0.9090 -0.2628 2.4328
O -1.3056 1.7472 0.9831
H 0.8041 1.2490 -0.8628
C -0.6992 0.7832 0.5833
C -0.1683 0.7521 -0.8388
O 1.4904 -1.9069 -2.0669
H -0.8637 1.2957 -1.4744
N 1.3485 -0.8140 -1.6983
Br 1.4847 -0.5174 1.7783
O -0.0306 -0.5806 -1.3095
H -0.7198 -1.3398 1.0017
C -0.4315 -0.4057 1.4716

Structure: O=NOCC(=O)CBr

25
C7H15O2P
H 2.3331 -2.2255 -1.5034
C 0.3107 1.2737 1.8706
H -2.6922 1.5745 0.6290
H 1.3172 -0.2115 -2.7584
H -0.6388 0.4441 3.5487
H 1.0167 2.0031 1.4909
H -1.5854 -1.0159 0.7363
C 0.2732 -0.5184 -2.6752
O -0.8384 1.2212 -0.2386
C 0.0662 1.1708 3.1734
H 1.1575 -1.1178 0.8973
H -1.4885 2.8559 0.8735
C 0.7338 -0.4653 0.1323
C -0.3164 0.4155 0.8058
H 0.0005 -1.0924 -3.5602
H 1.1893 -3.3742 -2.2221
H -2.2083 2.6116 -0.7330
O -1.3220 -0.3612 1.3956
P -0.0048 -1.5386 -1.1802
C -1.8652 2.1132 0.1686
H 0.5689 1.8123 3.8825
C 1.3771 -2.7325 -1.3621
H -0.3562 0.3664 -2.6197
H 1.4368 -3.3639 -0.4767
H 1.5353 0.1550 -0.2747

Structure: C=C[C@](O)(CP(C)C)OC